Proton affinities, calculated (gas phase, 298.15 K, machine-learned potential, ±0.02 eV):

NCC1CC(C(N)=O)OC1=O:

ion formed: atom; proton affinity (eV)
NC(=O)C1CC(C[NH3+])C(=O)O1: N; 9.877

CNc1ccc(C)s1:

C[NH2+]c1ccc(C)s1: N; 9.374

O=C(O)CC=CC(=O)Cc1ccccc1:

O=C(O)CC=CC(=[OH+])Cc1ccccc1: O; 9.162

O=C(O)CNS(=O)(=O)CCc1ccccc1:

O=S(=O)(CCc1ccccc1)NCC(O)=[OH+]: O; 9.008
O=C(O)CNS(=O)(=[OH+])CCc1ccccc1: O; 8.949

NC(=O)C1CC(c2ccccc2)CCC1=O:

NC(=[OH+])C1CC(c2ccccc2)CCC1=O: O; 9.481

CSC(=O)C=CC(O)Br:

CSC(=[OH+])C=CC(O)Br: O; 8.978
C[SH+]C(=O)C=CC(O)Br: S; 8.202